**Electron affinities of radicals, computed (isolated molecules, 298.15 K, machine-learned potential, ±0.6 kcal/mol)**

| radical | anion | electron affinity (kcal/mol) |
| --- | --- | --- |
| CN(CCc1ccccc1)C(=O)[CH]C1CC1 | CN(CCc1ccccc1)C(=O)[CH-]C1CC1 | 33.7 |